Enthalpies of homolysis, calculated (gas phase, 298.15 K, some bonds left out, ±0.02 eV):

C#Cc1cccc(OCC(C)C)c1:

bond: radicals formed; enthalpy of homolysis (eV)
C-C: [C]#C + CC(C)COc1c[c]ccc1; 6.050
C-O: C#Cc1c[c]ccc1 + CC(C)C[O]; 4.433
C-O: C#Cc1cccc([O])c1 + [CH2]C(C)C; 3.000
C-C: C#Cc1cccc(O[CH2])c1 + C[CH]C (isopropyl radical); 3.789
C-C: C#Cc1cccc(OC[CH]C)c1 + [CH3] (methyl radical); 3.897
C-H: [C]#Cc1cccc(OCC(C)C)c1 + [H] (hydrogen atom); 5.644
C-H: C#Cc1[c]ccc(OCC(C)C)c1 + [H] (hydrogen atom); 4.983
C-H: C#Cc1c[c]cc(OCC(C)C)c1 + [H] (hydrogen atom); 4.894
C-H: C#Cc1cc[c]c(OCC(C)C)c1 + [H] (hydrogen atom); 4.905
C-H: C#Cc1cccc(O[CH]C(C)C)c1 + [H] (hydrogen atom); 4.199
C-H: C#Cc1cccc(OC[C](C)C)c1 + [H] (hydrogen atom); 4.245
C-H: C#Cc1cccc(OCC([CH2])C)c1 + [H] (hydrogen atom); 4.424
C-H: C#Cc1[c]c(OCC(C)C)ccc1 + [H] (hydrogen atom); 4.941

CC(=O)Nc1cccc(CCC#N)c1:

C-C: [CH3] (methyl radical) + N#CCCc1cccc(N[C]=O)c1; 3.822
C-N: C[C]=O (acetyl radical) + N#CCCc1cccc([NH])c1; 3.625
C-N: CC([NH])=O + N#CCCc1c[c]ccc1; 4.788
C-C: CC(=O)Nc1c[c]ccc1 + [CH2]CC#N; 4.534
C-C: [CH2]c1cccc(NC(C)=O)c1 + [CH2]C#N; 3.118
C-C: [CH2]Cc1cccc(NC(C)=O)c1 + [C]#N; 5.287
C-H: [CH2]C(=O)Nc1cccc(CCC#N)c1 + [H] (hydrogen atom); 4.248
N-H: CC(=O)[N]c1cccc(CCC#N)c1 + [H] (hydrogen atom); 4.197
C-H: CC(=O)Nc1[c]ccc(CCC#N)c1 + [H] (hydrogen atom); 4.914
C-H: CC(=O)Nc1c[c]cc(CCC#N)c1 + [H] (hydrogen atom); 4.886
C-H: CC(=O)Nc1cc[c]c(CCC#N)c1 + [H] (hydrogen atom); 4.912
C-H: CC(=O)Nc1cccc([CH]CC#N)c1 + [H] (hydrogen atom); 3.911
C-H: CC(=O)Nc1cccc(C[CH]C#N)c1 + [H] (hydrogen atom); 4.058
C-H: CC(=O)Nc1[c]c(CCC#N)ccc1 + [H] (hydrogen atom); 4.909

COC(=O)CNCS(C)(=O)=O:

C-O: C[O] (methoxy radical) + CS(=O)(=O)CNC[C]=O; 4.414
C-C: CO[C]=O + [CH2]NCS(C)(=O)=O; 3.783
C-N: [CH2]C(=O)OC + CS(=O)(=O)C[NH]; 3.551
C-N: COC(=O)C[NH] + [CH2]S(C)(=O)=O; 3.813
C-S: [CH2]NCC(=O)OC + C[S](=O)=O; 2.890
C-S: COC(=O)CNC[S](=O)=O + [CH3] (methyl radical); 3.009
C-H: [CH2]OC(=O)CNCS(C)(=O)=O + [H] (hydrogen atom); 4.346
C-H: COC(=O)[CH]NCS(C)(=O)=O + [H] (hydrogen atom); 3.612
N-H: COC(=O)C[N]CS(C)(=O)=O + [H] (hydrogen atom); 4.316
C-H: COC(=O)CN[CH]S(C)(=O)=O + [H] (hydrogen atom); 3.995
C-H: [CH2]S(=O)(=O)CNCC(=O)OC + [H] (hydrogen atom); 4.530